Computed effects of one substituent (isolated molecules, 298.15 K, from a machine-learned potential, ±0.02 eV)

Bond dissociation enthalpy:

substituent: molecule; product; bond dissociation enthalpy (eV)
dimethylamino: CN(C)c1coc(Cl)n1; CN(C)c1[c]oc(Cl)n1 + [H]; 4.868
amino: Nc1coc(Cl)n1; Nc1[c]oc(Cl)n1 + [H]; 5.028
cyclopropyl: Clc1nc(C2CC2)co1; Clc1nc(C2CC2)[c]o1 + [H]; 5.247
phenyl: Clc1nc(-c2ccccc2)co1; Clc1nc(-c2ccccc2)[c]o1 + [H]; 5.264
methyl: Cc1coc(Cl)n1; Cc1[c]oc(Cl)n1 + [H]; 5.280
ethyl: CCc1coc(Cl)n1; CCc1[c]oc(Cl)n1 + [H]; 5.280
isopropyl: CC(C)c1coc(Cl)n1; CC(C)c1[c]oc(Cl)n1 + [H]; 5.282
aminomethyl: NCc1coc(Cl)n1; NCc1[c]oc(Cl)n1 + [H]; 5.284
methylthio: CSc1coc(Cl)n1; CSc1[c]oc(Cl)n1 + [H]; 5.291
hydroxy: Oc1coc(Cl)n1; Oc1[c]oc(Cl)n1 + [H]; 5.324
formyl: O=Cc1coc(Cl)n1; O=Cc1[c]oc(Cl)n1 + [H]; 5.326
acetyl: CC(=O)c1coc(Cl)n1; CC(=O)c1[c]oc(Cl)n1 + [H]; 5.328
methoxycarbonyl: COC(=O)c1coc(Cl)n1; COC(=O)c1[c]oc(Cl)n1 + [H]; 5.333
cyano: N#Cc1coc(Cl)n1; N#Cc1[c]oc(Cl)n1 + [H]; 5.340
acetoxy: CC(=O)Oc1coc(Cl)n1; CC(=O)Oc1[c]oc(Cl)n1 + [H]; 5.344
trifluoromethyl: FC(F)(F)c1coc(Cl)n1; FC(F)(F)c1[c]oc(Cl)n1 + [H]; 5.346
carboxy: O=C(O)c1coc(Cl)n1; O=C(O)c1[c]oc(Cl)n1 + [H]; 5.352
bromo: Clc1nc(Br)co1; Clc1nc(Br)[c]o1 + [H]; 5.354
acetamido: CC(=O)Nc1coc(Cl)n1; CC(=O)Nc1[c]oc(Cl)n1 + [H]; 5.372
fluoro: Fc1coc(Cl)n1; Fc1[c]oc(Cl)n1 + [H]; 5.378

substituent: molecule; product; bond dissociation enthalpy (eV)
vinyl: C=CCC(=O)NO; C=C[CH]C(=O)NO + [H]; 3.532
4-nitrophenyl: O=C(Cc1ccc([N+](=O)[O-])cc1)NO; O=C([CH]c1ccc([N+](=O)[O-])cc1)NO + [H]; 3.673
isopropenyl: C=C(C)CC(=O)NO; C=C(C)[CH]C(=O)NO + [H]; 3.678
propynyl: CC#CCC(=O)NO; CC#C[CH]C(=O)NO + [H]; 3.713
methylthio: CSCC(=O)NO; CS[CH]C(=O)NO + [H]; 3.824
formyl: O=CCC(=O)NO; O=C[CH]C(=O)NO + [H]; 3.884
dimethylphosphino: CP(C)CC(=O)NO; CP(C)[CH]C(=O)NO + [H]; 3.932
carboxy: O=C(O)CC(=O)NO; O=C(O)[CH]C(=O)NO + [H]; 3.998
methyl: CCC(=O)NO; C[CH]C(=O)NO + [H]; 4.031
cyclobutyl: O=C(CC1CCC1)NO; O=C([CH]C1CCC1)NO + [H]; 4.032
dihydroxyboryl: O=C(CB(O)O)NO; O=C([CH]B(O)O)NO + [H]; 4.071
ethyl: CCCC(=O)NO; CC[CH]C(=O)NO + [H]; 4.077
bromo: O=C(CBr)NO; O=C([CH]Br)NO + [H]; 4.083
trifluoromethoxy: O=C(COC(F)(F)F)NO; O=C([CH]OC(F)(F)F)NO + [H]; 4.084
silyl: O=C(C[SiH3])NO; O=C([CH][SiH3])NO + [H]; 4.128
fluoro: O=C(CF)NO; O=C([CH]F)NO + [H]; 4.135
cyanomethyl: N#CCCC(=O)NO; N#CC[CH]C(=O)NO + [H]; 4.135
aminomethyl: NCCC(=O)NO; NC[CH]C(=O)NO + [H]; 4.137
difluoromethyl: O=C(CC(F)F)NO; O=C([CH]C(F)F)NO + [H]; 4.354
trifluoromethyl: O=C(CC(F)(F)F)NO; O=C([CH]C(F)(F)F)NO + [H]; 4.361

Proton affinity:

substituent: molecule; product; proton affinity (eV)
nitro: NCc1nc2ccc([N+](=O)[O-])cc2[nH]1; NCc1[nH]c2cc([N+](=O)[O-])ccc2[nH+]1; 9.708
cyano: N#Cc1ccc2nc(CN)[nH]c2c1; N#Cc1ccc2[nH+]c(CN)[nH]c2c1; 9.734
methylsulfonyl: CS(=O)(=O)c1ccc2nc(CN)[nH]c2c1; CS(=O)(=O)c1ccc2[nH+]c(CN)[nH]c2c1; 9.829
formyl: NCc1nc2ccc(C=O)cc2[nH]1; NCc1[nH]c2cc(C=O)ccc2[nH+]1; 9.908
carboxy: NCc1nc2ccc(C(=O)O)cc2[nH]1; NCc1[nH]c2cc(C(=O)O)ccc2[nH+]1; 9.972
bromo: NCc1nc2ccc(Br)cc2[nH]1; NCc1[nH]c2cc(Br)ccc2[nH+]1; 9.995
chloro: NCc1nc2ccc(Cl)cc2[nH]1; NCc1[nH]c2cc(Cl)ccc2[nH+]1; 9.995
acetyl: CC(=O)c1ccc2nc(CN)[nH]c2c1; CC(=O)c1ccc2[nH+]c(CN)[nH]c2c1; 10.009
fluoro: NCc1nc2ccc(F)cc2[nH]1; NCc1[nH]c2cc(F)ccc2[nH+]1; 10.010
carbamoyl: NCc1nc2ccc(C(N)=O)cc2[nH]1; NCc1[nH]c2cc(C(N)=O)ccc2[nH+]1; 10.025
ethynyl: C#Cc1ccc2nc(CN)[nH]c2c1; C#Cc1ccc2[nH+]c(CN)[nH]c2c1; 10.067
vinyl: C=Cc1ccc2nc(CN)[nH]c2c1; C=Cc1ccc2[nH+]c(CN)[nH]c2c1; 10.176
methylthio: CSc1ccc2nc(CN)[nH]c2c1; CSc1ccc2[nH+]c(CN)[nH]c2c1; 10.204
phenyl: NCc1nc2ccc(-c3ccccc3)cc2[nH]1; NCc1[nH]c2cc(-c3ccccc3)ccc2[nH+]1; 10.215
methyl: Cc1ccc2nc(CN)[nH]c2c1; Cc1ccc2[nH+]c(CN)[nH]c2c1; 10.243
hydroxymethyl: NCc1nc2ccc(CO)cc2[nH]1; NCc1[nH]c2cc(CO)ccc2[nH+]1; 10.253
isopropyl: CC(C)c1ccc2nc(CN)[nH]c2c1; CC(C)c1ccc2[nH+]c(CN)[nH]c2c1; 10.264
benzyl: NCc1nc2ccc(Cc3ccccc3)cc2[nH]1; NCc1[nH]c2cc(Cc3ccccc3)ccc2[nH+]1; 10.293
amino: NCc1nc2ccc(N)cc2[nH]1; NCc1[nH]c2cc(N)ccc2[nH+]1; 10.344
dimethylamino: CN(C)c1ccc2nc(CN)[nH]c2c1; CN(C)c1ccc2[nH+]c(CN)[nH]c2c1; 10.438